Calculated positions (Å), a relaxed molecule. Atoms in the order of the SMILES, hydrogens last

atom x y z
N1 -2.671 -0.612 0.974
C2 -1.577 0.315 0.816
C3 -0.279 -0.263 0.287
O4 -0.197 -1.424 -0.059
C5 0.895 0.691 0.238
C6 1.786 0.633 -0.997
N7 2.079 -0.609 -1.447
O8 2.232 1.653 -1.483
H9 -2.826 -1.105 0.105
H10 -2.422 -1.325 1.647
H11 -1.865 1.120 0.135
H12 -1.361 0.807 1.768
H13 1.522 0.454 1.103
H14 0.565 1.721 0.348
H15 1.521 -1.385 -1.131
H16 2.597 -0.673 -2.305

Bonds of each atom but hydrogen, with their lengths:
N1: C2 1.443, H9 1.011, H10 1.012
C2: N1 1.443, C3 1.516, H11 1.093, H12 1.093
C3: C2 1.516, O4 1.214, C5 1.514
O4: C3 1.214
C5: C3 1.514, C6 1.524, H13 1.094, H14 1.087
C6: C5 1.524, N7 1.353, O8 1.215
N7: C6 1.353, H15 1.007, H16 1.004
O8: C6 1.215

Double bonds: C3=O4, C6=O8

SMILES: NCC(=O)CC(N)=O